**Computed conformers (gas phase, atoms numbered as in the SMILES, hydrogens last, from a machine-learned potential, ±0.004 eV)**

**CO[C@@H](CC(F)(F)F)N=O**

conformer: shape | energy above the lowest (eV)
1: C1-O2-C3-C4 161°; O2-C3-C4-C5 -77°; C3-C4-C5-F6 -175°; O2-C3-N9-O10 1° | 0.000
2: C1-O2-C3-C4 169°; O2-C3-C4-C5 -75°; C3-C4-C5-F6 66°; O2-C3-N9-O10 -180° | 0.026
3: C1-O2-C3-C4 173°; O2-C3-C4-C5 -167°; C3-C4-C5-F6 60°; O2-C3-N9-O10 121° | 0.049
4: C1-O2-C3-C4 163°; O2-C3-C4-C5 -145°; C3-C4-C5-F6 61°; O2-C3-N9-O10 1° | 0.070
5: C1-O2-C3-C4 159°; O2-C3-C4-C5 53°; C3-C4-C5-F6 50°; O2-C3-N9-O10 4° | 0.092

**CO[C@@H](CC(F)F)N=O**

1: C1-O2-C3-C4 173°; O2-C3-C4-C5 -60°; C3-C4-C5-F6 -62°; O2-C3-N8-O9 164° | 0.000
2: C1-O2-C3-C4 162°; O2-C3-C4-C5 -175°; C3-C4-C5-F6 61°; O2-C3-N8-O9 1° | 0.045
3: C1-O2-C3-C4 170°; O2-C3-C4-C5 50°; C3-C4-C5-F6 66°; O2-C3-N8-O9 178° | 0.065
4: C1-O2-C3-C4 159°; O2-C3-C4-C5 -84°; C3-C4-C5-F6 -59°; O2-C3-N8-O9 1° | 0.071
5: C1-O2-C3-C4 171°; O2-C3-C4-C5 -164°; C3-C4-C5-F6 -56°; O2-C3-N8-O9 112° | 0.108